**Geometry and vibrations (computed, gas phase, Å, at the energy minimum)**

O=C(O)[C@H]1c2cccnc2CC[C@@H]1/C=N/c1ccc2[nH]ncc2c1, C18H16N4O2

Harmonic vibrations (cm^-1): 20, 23, 36, 50, 72, 85, 108, 130, 157, 186, 204, 226, 242, 266, 298, 340, 353, 385, 406, 422, 432, 440, 449, 470, 492, 524, 528, 560, 586, 612, 626, 638, 660, 672, 693, 718, 750, 762, 784, 798, 818, 826, 846, 851, 860, 887, 893, 935, 953, 958, 965, 971, 974, 985, 1005, 1022, 1058, 1081, 1096, 1112, 1136, 1146, 1152, 1162, 1171, 1185, 1207, 1230, 1236, 1244, 1263, 1274, 1279, 1291, 1294, 1311, 1312, 1316, 1367, 1376, 1379, 1390, 1390, 1422, 1423, 1465, 1476, 1486, 1491, 1496, 1501, 1539, 1618, 1628, 1635, 1670, 1706, 1814, 3018, 3027, 3032, 3034, 3069, 3082, 3103, 3173, 3188, 3192, 3196, 3208, 3211, 3255, 3696, 3758
Zero-point energy: 198.7 kcal/mol
Entropy at 298.15 K (vibrations below 60 cm^-1 counted as 60): 594.4 J/(mol K)
Rotational constants (GHz): 0.697, 0.100, 0.091

40
O=C(O)[C@H]1c2cccnc2CC[C@@H]1/C=N/c1ccc2[nH]ncc2c1 C18H16N4O2
C 1.8565 4.9000 0.3429
N 0.8773 6.7981 1.0662
H 2.9923 -1.9718 -1.4015
H -2.4804 -0.4898 1.6509
H -3.6420 -2.6149 0.8262
H -0.1986 -1.5720 1.6316
O 2.0531 -1.8312 -1.5801
H -2.3121 -2.9004 1.9275
C -2.0237 -5.4095 -1.2134
H 2.8011 6.8120 0.4035
C -0.5823 -1.0237 0.7645
N 1.9988 6.2346 0.5643
C -0.0036 5.8212 1.1673
C -2.1083 -1.0765 0.8096
H -0.9878 6.0289 1.5507
C 0.9475 2.3031 0.1286
C 0.0804 3.2604 0.6197
C -0.7430 -3.0381 -0.7618
O 2.0350 -2.0722 0.6432
H -0.2364 -1.0426 -1.3515
C -0.2359 -3.9207 -1.7153
H -0.3467 0.9103 1.8119
C -0.0944 0.3865 0.8832
H -0.9357 2.9995 0.8832
C 0.5438 4.5822 0.7293
H 2.8792 1.8680 -0.6911
H 0.6542 -3.6614 -2.2711
H 3.7386 4.1892 -0.4862
C -0.0638 -1.7006 -0.4979
C 1.4363 -1.8803 -0.3818
N -2.5392 -4.5753 -0.3142
H -2.5554 -6.3413 -1.3577
C -0.8782 -5.1254 -1.9451
H -0.5047 -5.8280 -2.6754
N 0.5741 0.9495 -0.0394
H -2.5100 -0.6265 -0.1023
C 2.2565 2.6524 -0.2852
C -1.9148 -3.4109 -0.0919
C 2.7349 3.9378 -0.1748
C -2.5625 -2.5205 0.9333

O=C(O)/C=C\NCn1ncc2c1CCO2, C9H11N3O3

Harmonic vibrations (cm^-1): 22, 30, 48, 94, 133, 146, 157, 206, 220, 313, 323, 351, 378, 445, 526, 579, 591, 597, 623, 669, 686, 714, 752, 757, 775, 809, 832, 841, 860, 917, 946, 999, 1002, 1005, 1074, 1083, 1117, 1150, 1184, 1194, 1204, 1217, 1252, 1257, 1308, 1313, 1343, 1346, 1369, 1380, 1407, 1425, 1486, 1494, 1513, 1522, 1534, 1576, 1618, 1684, 1742, 3044, 3054, 3073, 3111, 3129, 3144, 3175, 3247, 3271, 3528, 3780
Zero-point energy: 129.6 kcal/mol
Entropy at 298.15 K (vibrations below 60 cm^-1 counted as 60): 481.6 J/(mol K)
Rotational constants (GHz): 1.065, 0.382, 0.310

26
O=C(O)/C=C\NCn1ncc2c1CCO2 C9H11N3O3
O -2.8471 -0.1786 -1.8800
C -1.9907 -1.1435 -1.4368
C 2.5551 1.2170 0.2127
C -1.3912 0.7043 -0.1249
H 2.1684 3.9074 1.7817
H 0.2298 -2.2597 1.7556
H -1.5037 0.9530 0.9280
C 0.6927 -1.9009 0.8381
N 1.3421 -0.6586 1.1162
C 2.0625 2.1394 1.2102
N -0.3058 -1.7626 -0.2083
N -0.5805 -2.8187 -1.0012
H 3.2424 1.5756 -0.5339
H 2.5036 -0.7404 -0.5817
C -2.7390 0.8723 -0.8822
C -1.6106 -2.4471 -1.7767
H -3.5698 0.7497 -0.1864
H 1.3974 -2.6489 0.4812
H 0.9491 -0.0268 1.8017
O 1.2703 1.8734 2.1016
H -1.9942 -3.1240 -2.5184
C 2.1549 -0.0786 0.2023
O 2.5585 3.3855 1.0700
C -1.1658 -0.7407 -0.4296
H -2.8307 1.8220 -1.3994
H -0.5977 1.3295 -0.5397

O=C(O)/C=C/c1cc(F)ccn1, C8H6FNO2

Harmonic vibrations (cm^-1): 38, 80, 89, 142, 235, 238, 267, 279, 425, 461, 518, 531, 587, 600, 632, 690, 725, 774, 809, 846, 878, 912, 960, 967, 988, 1012, 1015, 1100, 1155, 1162, 1251, 1280, 1307, 1328, 1335, 1386, 1447, 1515, 1628, 1641, 1703, 1796, 3179, 3181, 3216, 3225, 3230, 3774
Zero-point energy: 80.8 kcal/mol
Entropy at 298.15 K (vibrations below 60 cm^-1 counted as 60): 420.6 J/(mol K)
Rotational constants (GHz): 2.812, 0.386, 0.339

18
O=C(O)/C=C/c1cc(F)ccn1 C8H6FNO2
H 3.6954 3.4305 -0.8089
C -0.6183 -1.8064 1.6797
O 3.3139 2.7181 -0.2808
N 0.0708 -0.8248 1.1077
C 0.3354 0.7861 -0.6600
H -2.3447 -3.1174 1.6782
F -3.4359 -2.1975 -0.5075
C -1.8151 -2.3183 1.1838
C 2.1720 2.3598 -0.9030
O 1.7912 2.8881 -1.9177
C -0.4223 -0.2938 -0.0225
C -2.2953 -1.7516 0.0218
C -1.6124 -0.7283 -0.6062
H -0.1969 -2.2160 2.5882
H -0.0681 1.2109 -1.5711
H -1.9911 -0.2884 -1.5166
H 1.9342 0.8801 0.7185
C 1.4873 1.2691 -0.1835